## Conformers of CC(=O)Nc1cnccc1/N=C\[C@H]1CC[C@@H]2CCC[C@H]2C1 (computed, gas phase, atoms numbered as in the SMILES, hydrogens last, from a machine-learned potential, ±0.1 kcal/mol)

conformer: shape, energy above the lowest (kcal/mol)
- 1: C1-C2-N4-C5 177°; C2-N4-C5-C6 -12°; C9-C10-N11-C12 68°; N11-C12-C13-C14 121°; C12 on C13 equatorial; C17 on C16 equatorial; C19 on C20 equatorial, 0.00
- 2: C1-C2-N4-C5 174°; C2-N4-C5-C6 -2°; C9-C10-N11-C12 63°; N11-C12-C13-C14 123°; C12 on C13 equatorial; C17 on C16 equatorial; C19 on C20 equatorial, 0.02
- 3: C1-C2-N4-C5 178°; C2-N4-C5-C6 -9°; C9-C10-N11-C12 65°; N11-C12-C13-C14 123°; C12 on C13 equatorial; C17 on C16 equatorial; C19 on C20 equatorial, 0.08
- 4: C1-C2-N4-C5 -175°; C2-N4-C5-C6 10°; C9-C10-N11-C12 -74°; N11-C12-C13-C14 129°; C12 on C13 equatorial; C17 on C16 equatorial; C19 on C20 equatorial, 0.09
- 5: C1-C2-N4-C5 178°; C2-N4-C5-C6 19°; C9-C10-N11-C12 -79°; N11-C12-C13-C14 144°; C12 on C13 equatorial; C17 on C16 equatorial; C19 on C20 equatorial, 0.13